One bond to hydrogen stretched or pressed: calculated positions (Å) and forces (eV/Å, ±0.009); atoms in the order of the SMILES, hydrogens last

molecule	bond	relaxed length (Å)	length (Å)	force on H, away from its neighbour (eV/Å)	energy above the relaxed shape (eV)
N#C[C@](N)(Cc1ccccc1)C(=O)O	C5–H18	1.09	0.96	6.42	0.37

N#C[C@](N)(Cc1ccccc1)C(=O)O

atom x y z Fx Fy Fz
N1 1.89 -2.14 -1.48 0.00 0.00 -0.01
C2 1.19 -1.22 -1.61 -0.01 -0.01 0.01
C3 0.36 -0.01 -1.70 0.05 0.13 0.01
N4 1.08 1.19 -1.31 0.03 -0.03 -0.03
C5 -0.92 -0.17 -0.84 2.84 5.13 1.82
C6 -0.63 -0.20 0.64 0.02 0.11 0.05
C7 -0.77 0.95 1.40 0.01 -0.01 -0.02
C8 -0.47 0.95 2.76 -0.01 0.04 0.02
C9 -0.02 -0.22 3.37 0.03 -0.06 0.04
C10 0.12 -1.38 2.61 0.00 0.01 0.02
C11 -0.18 -1.37 1.26 -0.01 -0.04 -0.04
C12 -0.15 0.13 -3.16 0.03 0.02 0.02
O13 -0.51 -0.80 -3.81 -0.02 -0.01 0.00
O14 -0.20 1.40 -3.57 -0.02 -0.02 -0.02
H15 2.04 1.15 -1.61 -0.01 0.01 0.01
H16 1.07 1.29 -0.30 0.00 0.01 0.00
H17 -1.57 0.68 -1.07 0.04 0.07 0.03
H18 -1.36 -0.97 -1.13 -2.96 -5.37 -1.90
H19 -1.14 1.86 0.94 0.00 -0.01 0.01
H20 -0.59 1.85 3.34 0.00 -0.01 0.00
H21 0.22 -0.23 4.42 -0.01 0.01 -0.03
H22 0.47 -2.29 3.08 -0.01 0.01 -0.01
H23 -0.07 -2.28 0.67 0.00 0.01 0.01
H24 0.19 1.93 -2.85 0.01 0.01 0.01